# Bonds broken and formed, computed (isolated molecules, 298.15 K, bond dissociation enthalpies in kcal/mol, machine-learned potential, ±0.5 kcal/mol)

CC#CCCC + chloromethane, CCl → CC#CCCCC + hydrogen chloride, Cl; broken C-H in CC#CCCC 101.5, C-Cl in chloromethane, CCl 83.6; formed C-C in CC#CCCCC 89.5, H-Cl in hydrogen chloride, Cl 103.0; ΔH 185.1 - 192.5 = -7.4 kcal/mol

CC#CCCCN + hydrogen peroxide, OO → ethanolamine, NCCO + CC#CCO; broken C-C in CC#CCCCN 78.4, O-O in hydrogen peroxide, OO 50.1; formed C-O in ethanolamine, NCCO 96.7, C-O in CC#CCO 80.6; ΔH 128.5 - 177.3 = -48.8 kcal/mol